Geometry and vibrations (computed, isolated molecules, Å, at the energy minimum):

CN([C@@H]1C[C@@H](S(N)(=O)=O)[C@H]1COc1ccnnn1)C(F)(F)F, C10H14F3N5O3S

Vibrational wavenumbers, cm⁻¹: 20, 34, 46, 52, 55, 60, 76, 102, 130, 158, 191, 199, 208, 216, 242, 250, 262, 282, 310, 351, 361, 375, 402, 436, 444, 454, 499, 515, 535, 566, 580, 588, 609, 621, 637, 652, 680, 707, 734, 795, 801, 843, 865, 870, 896, 935, 968, 995, 1007, 1007, 1025, 1045, 1053, 1056, 1077, 1081, 1094, 1106, 1132, 1155, 1165, 1167, 1186, 1189, 1208, 1227, 1238, 1259, 1264, 1293, 1308, 1324, 1331, 1353, 1361, 1374, 1402, 1422, 1451, 1465, 1473, 1490, 1508, 1514, 1534, 1582, 1592, 1620, 3030, 3082, 3089, 3104, 3119, 3121, 3131, 3148, 3156, 3167, 3206, 3228, 3539, 3653
Zero-point energy: 703 kJ/mol
Entropy at 298.15 K (vibrations below 60 cm^-1 counted as 60): 627.1 J/(mol K)
Rotational constants (GHz): 0.269, 0.227, 0.140

36
CN([C@@H]1C[C@@H](S(N)(=O)=O)[C@H]1COc1ccnnn1)C(F)(F)F C10H14F3N5O3S
C -1.36 -1.62 -1.96
N -2.11 -0.45 -1.50
C -1.32 0.61 -0.90
C -0.47 1.49 -1.83
C 0.62 1.54 -0.74
S 0.55 3.00 0.26
N 1.03 4.17 -0.80
O 1.55 2.89 1.27
O -0.82 3.25 0.59
C -0.04 0.29 -0.09
C -0.16 0.09 1.40
O 1.09 -0.25 2.01
C 1.54 -1.50 1.84
C 2.74 -1.85 2.44
C 3.13 -3.14 2.22
N 2.41 -4.01 1.47
N 1.29 -3.60 0.94
N 0.84 -2.36 1.11
C -3.27 -0.76 -0.79
F -3.05 -1.28 0.44
F -4.03 0.32 -0.60
F -4.00 -1.67 -1.45
H -0.54 -1.28 -2.59
H -0.95 -2.21 -1.14
H -2.01 -2.24 -2.57
H -1.98 1.25 -0.32
H -0.10 0.95 -2.70
H -0.90 2.44 -2.16
H 1.66 1.44 -1.05
H 1.90 4.59 -0.51
H 0.30 4.85 -0.95
H 0.45 -0.58 -0.52
H -0.46 1.01 1.91
H -0.89 -0.69 1.60
H 3.31 -1.15 3.03
H 4.05 -3.55 2.63

CN(C1CC1)[C@@H](NO)[N+](=O)[O-], C5H11N3O3

Vibrational wavenumbers, cm⁻¹: 43, 76, 99, 140, 164, 174, 220, 233, 290, 329, 350, 403, 412, 475, 529, 541, 634, 749, 790, 832, 850, 857, 930, 951, 987, 1040, 1054, 1069, 1081, 1128, 1146, 1175, 1180, 1202, 1224, 1254, 1304, 1329, 1384, 1392, 1405, 1410, 1459, 1463, 1487, 1504, 1515, 1524, 1612, 2995, 3100, 3110, 3123, 3151, 3156, 3161, 3241, 3253, 3527, 3808
Zero-point energy: 473 kJ/mol
Entropy at 298.15 K (vibrations below 60 cm^-1 counted as 60): 439.1 J/(mol K)
Rotational constants (GHz): 1.758, 0.781, 0.708

22
CN(C1CC1)[C@@H](NO)[N+](=O)[O-] C5H11N3O3
C 0.74 0.43 -1.57
N 0.26 -0.17 -0.33
C -0.97 -0.88 -0.51
C -0.87 -2.28 -1.03
C -1.24 -2.04 0.41
C 0.29 0.69 0.79
N 1.65 0.96 1.16
O 1.63 1.63 2.42
N -0.37 2.05 0.47
O -1.59 2.00 0.34
O 0.32 3.04 0.30
H 0.01 1.13 -2.00
H 1.68 0.96 -1.39
H 0.91 -0.37 -2.30
H -1.82 -0.29 -0.82
H -1.64 -2.62 -1.71
H 0.12 -2.66 -1.23
H -0.48 -2.26 1.15
H -2.26 -2.21 0.72
H -0.33 0.30 1.60
H 2.09 0.07 1.35
H 1.87 2.53 2.17

CN(C1CC1)[C@@H]1CC[C@H]2CCC[C@@H]21, C12H21N

Vibrational wavenumbers, cm⁻¹: 46, 68, 114, 120, 156, 188, 219, 252, 279, 316, 338, 353, 412, 432, 510, 549, 598, 642, 723, 758, 778, 787, 814, 836, 848, 884, 904, 926, 949, 962, 975, 980, 991, 1015, 1037, 1053, 1072, 1076, 1096, 1112, 1133, 1138, 1142, 1160, 1173, 1183, 1201, 1208, 1230, 1234, 1246, 1259, 1275, 1279, 1301, 1303, 1318, 1323, 1329, 1336, 1367, 1376, 1397, 1410, 1414, 1458, 1461, 1487, 1492, 1500, 1503, 1507, 1512, 1516, 1521, 2947, 2955, 2977, 3016, 3038, 3043, 3048, 3050, 3062, 3069, 3087, 3088, 3094, 3099, 3115, 3140, 3141, 3143, 3150, 3233, 3246
Zero-point energy: 823 kJ/mol
Entropy at 298.15 K (vibrations below 60 cm^-1 counted as 60): 455.9 J/(mol K)
Rotational constants (GHz): 1.321, 0.592, 0.511

34
CN(C1CC1)[C@@H]1CC[C@H]2CCC[C@@H]21 C12H21N
C 1.54 1.70 1.10
N 1.19 0.41 0.53
C 2.32 -0.47 0.59
C 3.40 -0.23 -0.43
C 2.52 -1.45 -0.52
C -0.04 -0.09 1.17
C -0.27 -1.62 1.08
C -1.13 -1.89 -0.18
C -1.35 -0.51 -0.77
C -2.62 -0.05 -1.47
C -2.62 1.49 -1.24
C -1.50 1.78 -0.20
C -1.28 0.42 0.43
H 1.85 1.60 2.16
H 0.70 2.38 1.06
H 2.37 2.14 0.54
H 2.65 -0.77 1.58
H 3.22 0.55 -1.15
H 4.42 -0.37 -0.13
H 2.95 -2.41 -0.28
H 1.76 -1.46 -1.30
H -0.03 0.21 2.23
H -0.81 -1.92 1.97
H 0.66 -2.18 1.08
H -2.09 -2.34 0.10
H -0.65 -2.58 -0.88
H -0.49 -0.25 -1.40
H -2.66 -0.30 -2.53
H -3.49 -0.50 -0.99
H -2.44 2.04 -2.16
H -3.59 1.82 -0.86
H -0.58 2.09 -0.71
H -1.78 2.57 0.50
H -2.14 0.19 1.07

CN(C1CC1)[C@@H]1CC[C@H]2CCC[C@H]21, C12H21N

Vibrational wavenumbers, cm⁻¹: 60, 79, 119, 138, 190, 204, 227, 267, 277, 346, 349, 367, 390, 490, 505, 556, 565, 590, 701, 771, 808, 820, 826, 844, 874, 900, 915, 928, 949, 964, 976, 980, 999, 1028, 1040, 1055, 1065, 1069, 1078, 1087, 1111, 1130, 1143, 1162, 1169, 1192, 1199, 1202, 1225, 1230, 1234, 1255, 1280, 1283, 1299, 1310, 1317, 1327, 1339, 1345, 1348, 1365, 1372, 1389, 1411, 1456, 1460, 1490, 1491, 1497, 1504, 1507, 1510, 1512, 1515, 2872, 2943, 3024, 3032, 3035, 3036, 3039, 3041, 3062, 3087, 3092, 3094, 3096, 3099, 3104, 3105, 3141, 3147, 3152, 3236, 3249
Zero-point energy: 823 kJ/mol
Entropy at 298.15 K (vibrations below 60 cm^-1 counted as 60): 449.6 J/(mol K)
Rotational constants (GHz): 1.361, 0.597, 0.461

34
CN(C1CC1)[C@@H]1CC[C@H]2CCC[C@H]21 C12H21N
C -2.01 0.11 -2.12
N -0.90 -0.46 -1.38
C -1.33 -1.67 -0.73
C -0.39 -2.82 -0.59
C -1.52 -2.89 -1.57
C -0.36 0.50 -0.42
C 0.08 1.82 -1.06
C 0.94 2.44 0.03
C 1.77 1.27 0.57
C 2.02 1.32 2.08
C 0.81 0.58 2.66
C 0.65 -0.60 1.71
C 0.90 0.00 0.31
H -2.44 -0.65 -2.77
H -1.67 0.94 -2.74
H -2.81 0.48 -1.45
H -2.05 -1.53 0.08
H -0.45 -3.42 0.31
H 0.60 -2.69 -1.00
H -1.27 -2.79 -2.62
H -2.36 -3.53 -1.36
H -1.13 0.74 0.34
H 0.68 1.60 -1.94
H -0.75 2.46 -1.36
H 0.30 2.83 0.82
H 1.56 3.27 -0.32
H 2.71 1.21 0.02
H 2.93 0.78 2.34
H 2.12 2.34 2.45
H 0.95 0.27 3.70
H -0.07 1.22 2.62
H -0.32 -1.09 1.78
H 1.41 -1.35 1.93
H 1.41 -0.70 -0.34